Calculated vibrations (gas phase, harmonic):

O=CCC(=S)OCCl, C4H5ClO2S

Vibrational wavenumbers, cm⁻¹: 49, 65, 88, 134, 152, 299, 330, 390, 521, 562, 670, 727, 761, 830, 924, 988, 1014, 1087, 1173, 1232, 1277, 1309, 1354, 1386, 1417, 1454, 1486, 1787, 2947, 3052, 3116, 3119, 3204
Zero-point energy: 233 kJ/mol
Entropy at 298.15 K (vibrations below 60 cm^-1 counted as 60): 398.3 J/(mol K)
Rotational constants (GHz): 2.544, 0.826, 0.712

N#Cc1ccc2cc(NO)ccc2c1Cl, C11H7ClN2O

Vibrational wavenumbers, cm⁻¹: 56, 79, 121, 135, 161, 176, 224, 234, 290, 349, 363, 377, 420, 427, 467, 495, 542, 545, 588, 602, 619, 673, 697, 752, 779, 821, 823, 851, 894, 913, 978, 982, 990, 1020, 1056, 1162, 1177, 1190, 1237, 1257, 1285, 1355, 1392, 1401, 1411, 1436, 1488, 1516, 1540, 1611, 1649, 1679, 2280, 3179, 3192, 3214, 3219, 3220, 3522, 3821
Zero-point energy: 412 kJ/mol
Entropy at 298.15 K (vibrations below 60 cm^-1 counted as 60): 463.4 J/(mol K)
Rotational constants (GHz): 1.321, 0.306, 0.249

CO[C@](O)(CCl)c1ccc(Cl)cc1, C9H10Cl2O2

Vibrational wavenumbers, cm⁻¹: 42, 57, 94, 101, 135, 163, 200, 228, 243, 306, 319, 364, 383, 417, 453, 495, 496, 528, 614, 639, 692, 731, 772, 781, 850, 855, 882, 974, 980, 994, 1036, 1062, 1107, 1119, 1125, 1180, 1190, 1196, 1217, 1238, 1257, 1304, 1313, 1326, 1405, 1430, 1468, 1479, 1500, 1521, 1529, 1622, 1646, 3034, 3106, 3109, 3155, 3179, 3192, 3207, 3213, 3223, 3761
Zero-point energy: 462 kJ/mol
Entropy at 298.15 K (vibrations below 60 cm^-1 counted as 60): 474.6 J/(mol K)
Rotational constants (GHz): 1.476, 0.275, 0.266

NN[C@]1(NCc2cnc[nH]2)CCC[C@H]1CO, C10H19N5O

Vibrational wavenumbers, cm⁻¹: 41, 68, 69, 86, 130, 140, 148, 161, 212, 225, 234, 249, 272, 294, 317, 333, 364, 421, 446, 481, 564, 635, 642, 669, 707, 728, 744, 755, 780, 806, 819, 833, 849, 851, 914, 925, 938, 954, 973, 986, 1015, 1030, 1042, 1065, 1092, 1097, 1113, 1124, 1142, 1148, 1170, 1182, 1210, 1241, 1248, 1267, 1268, 1277, 1285, 1302, 1312, 1323, 1342, 1350, 1381, 1386, 1398, 1404, 1422, 1458, 1480, 1490, 1493, 1495, 1502, 1511, 1517, 1519, 1628, 1674, 2973, 3016, 3033, 3052, 3060, 3068, 3073, 3104, 3119, 3121, 3130, 3248, 3259, 3466, 3478, 3529, 3582, 3585, 3847
Zero-point energy: 807 kJ/mol
Entropy at 298.15 K (vibrations below 60 cm^-1 counted as 60): 522.4 J/(mol K)
Rotational constants (GHz): 0.989, 0.330, 0.272